Computed conformers (gas phase, atoms numbered as in the SMILES, hydrogens last, machine-learned potential, ±0.1 kcal/mol):

**CS(=O)(=O)c1cc2c(/C=N\[C@H]3CCNC3)cncc2[nH]1**

{"conformer": "1", "shape": "C1-S2-C5-C6 82°; C7-C8-C9-N10 -59°; C9-N10-C11-C12 123°", "energy_above_the_lowest_kcal_per_mol": 0.00}
{"conformer": "2", "shape": "C1-S2-C5-C6 82°; C7-C8-C9-N10 -134°; C9-N10-C11-C12 132°", "energy_above_the_lowest_kcal_per_mol": 0.65}
{"conformer": "3", "shape": "C1-S2-C5-C6 84°; C7-C8-C9-N10 135°; C9-N10-C11-C12 108°", "energy_above_the_lowest_kcal_per_mol": 1.14}
{"conformer": "4", "shape": "C1-S2-C5-C6 -81°; C7-C8-C9-N10 59°; C9-N10-C11-C12 116°", "energy_above_the_lowest_kcal_per_mol": 1.15}
{"conformer": "5", "shape": "C1-S2-C5-C6 -83°; C7-C8-C9-N10 133°; C9-N10-C11-C12 111°", "energy_above_the_lowest_kcal_per_mol": 1.17}

**CS(=O)(=O)c1cc2c(cc1O)CCSC2**

{"conformer": "1", "shape": "C1-S2-C5-C6 92°; C9-C10-O11-H21 167°; hydrogen bond O11-H···O3 1.82 Å", "energy_above_the_lowest_kcal_per_mol": 0.00}
{"conformer": "2", "shape": "C1-S2-C5-C6 -90°; C9-C10-O11-H21 -169°; hydrogen bond O11-H···O4 1.80 Å", "energy_above_the_lowest_kcal_per_mol": 0.16}
{"conformer": "3", "shape": "C1-S2-C5-C6 90°; C9-C10-O11-H21 168°; hydrogen bond O11-H···O3 1.80 Å", "energy_above_the_lowest_kcal_per_mol": 0.41}
{"conformer": "4", "shape": "C1-S2-C5-C6 -120°; C9-C10-O11-H21 -5°", "energy_above_the_lowest_kcal_per_mol": 6.42}

**CS(=O)(=O)c1cc2ccc(NN)cc2cc1CSc1ccn[nH]1**

{"conformer": "1", "shape": "C1-S2-C5-C6 89°; C9-C10-N11-N12 163°; C10-N11-N12-H31 -37°; C15-C16-C17-S18 -102°; C16-C17-S18-C19 -152°; hydrogen bond N23-H···O4 1.99 Å", "energy_above_the_lowest_kcal_per_mol": 0.00}
{"conformer": "2", "shape": "C1-S2-C5-C6 -108°; C9-C10-N11-N12 163°; C10-N11-N12-H31 -36°; C15-C16-C17-S18 -65°; C16-C17-S18-C19 -32°; hydrogen bond N23-H···O3 2.03 Å", "energy_above_the_lowest_kcal_per_mol": 1.33}
{"conformer": "3", "shape": "C1-S2-C5-C6 105°; C9-C10-N11-N12 164°; C10-N11-N12-H31 -37°; C15-C16-C17-S18 -54°; C16-C17-S18-C19 -67°", "energy_above_the_lowest_kcal_per_mol": 1.43}
{"conformer": "4", "shape": "C1-S2-C5-C6 98°; C9-C10-N11-N12 -28°; C10-N11-N12-H31 -93°; C15-C16-C17-S18 -89°; C16-C17-S18-C19 63°", "energy_above_the_lowest_kcal_per_mol": 2.32}
{"conformer": "5", "shape": "C1-S2-C5-C6 -5°; C9-C10-N11-N12 162°; C10-N11-N12-H31 -36°; C15-C16-C17-S18 61°; C16-C17-S18-C19 32°; hydrogen bond N23-H···O3 1.94 Å", "energy_above_the_lowest_kcal_per_mol": 3.28}

**CS(=O)(=O)c1cc2ccccc2cc1Sc1cnncc1CN**

{"conformer": "1", "shape": "C1-S2-C5-C6 -111°; C13-C14-S15-C16 -98°; C14-S15-C16-C17 23°; C20-C21-C22-N23 -92°; C21-C22-N23-H37 -46°; hydrogen bond N23-H···O3 2.26 Å", "energy_above_the_lowest_kcal_per_mol": 0.00}
{"conformer": "2", "shape": "C1-S2-C5-C6 -118°; C13-C14-S15-C16 -44°; C14-S15-C16-C17 124°; C20-C21-C22-N23 21°; C21-C22-N23-H37 75°", "energy_above_the_lowest_kcal_per_mol": 1.73}
{"conformer": "3", "shape": "C1-S2-C5-C6 -111°; C13-C14-S15-C16 -98°; C14-S15-C16-C17 11°; C20-C21-C22-N23 -9°; C21-C22-N23-H37 171°", "energy_above_the_lowest_kcal_per_mol": 1.79}
{"conformer": "4", "shape": "C1-S2-C5-C6 -106°; C13-C14-S15-C16 26°; C14-S15-C16-C17 -108°; C20-C21-C22-N23 -94°; C21-C22-N23-H37 -64°", "energy_above_the_lowest_kcal_per_mol": 2.65}